## Bond dissociation enthalpies (calculated, gas phase, 298.15 K, from a machine-learned potential, ±2 kJ/mol)

### OCc1ccc2ccc(Cl)nc2c1

bond: radicals formed | bond dissociation enthalpy (kJ/mol)
C-O: [OH] (hydroxyl radical) + [CH2]c1ccc2ccc(Cl)nc2c1 | 338.2
C-C: [CH2]O + Clc1ccc2cc[c]cc2n1 | 417.5
C-Cl: OCc1ccc2cc[c]nc2c1 + [Cl] (chlorine atom) | 386.8
O-H: [O]Cc1ccc2ccc(Cl)nc2c1 + [H] (hydrogen atom) | 441.3
C-H: O[CH]c1ccc2ccc(Cl)nc2c1 + [H] (hydrogen atom) | 343.9
C-H: OCc1[c]cc2ccc(Cl)nc2c1 + [H] (hydrogen atom) | 476.9
C-H: OCc1c[c]c2ccc(Cl)nc2c1 + [H] (hydrogen atom) | 472.7
C-H: OCc1ccc2[c]cc(Cl)nc2c1 + [H] (hydrogen atom) | 472.6
C-H: OCc1ccc2c[c]c(Cl)nc2c1 + [H] (hydrogen atom) | 479.8
C-H: OCc1[c]c2nc(Cl)ccc2cc1 + [H] (hydrogen atom) | 482.1

### CCN1CCN(C2CC2)CC1

C-C: [CH3] (methyl radical) + [CH2]N1CCN(C2CC2)CC1 | 341.7
C-N: [CH2]C (ethyl radical) + C1CN(C2CC2)CC[N]1 | 337.7
C-N: CCN1CC[N]CC1 + [CH]1CC1 | 385.5
C-H: [CH2]CN1CCN(C2CC2)CC1 + [H] (hydrogen atom) | 422.7
C-H: C[CH]N1CCN(C2CC2)CC1 + [H] (hydrogen atom) | 386.2
C-H: CCN1[CH]CN(C2CC2)CC1 + [H] (hydrogen atom) | 389.8
C-H: CCN1C[CH]N(C2CC2)CC1 + [H] (hydrogen atom) | 391.8
C-H: CCN1CCN([C]2CC2)CC1 + [H] (hydrogen atom) | 416.9
C-H: CCN1CCN(C2[CH]C2)CC1 + [H] (hydrogen atom) | 457.9

### c1nc2nnncc2o1

C-H: [c]1nc2nnncc2o1 + [H] (hydrogen atom) | 499.0
C-H: [c]1nnnc2ncoc12 + [H] (hydrogen atom) | 450.8